Calculated conformers (isolated molecules, atoms numbered as in the SMILES, hydrogens last, ±0.1 kcal/mol):

C=CC[C@H](O)CC1CC1:

conformer	shape	relative energy (kcal/mol)
1	C1-C2-C3-C4 105°; C2-C3-C4-O5 -62°; C3-C4-O5-H16 46°; C3-C4-C6-C7 -66°; C4-C6-C7-C8 92°	0.00
2	C1-C2-C3-C4 123°; C2-C3-C4-O5 64°; C3-C4-O5-H16 -169°; C3-C4-C6-C7 -179°; C4-C6-C7-C8 -158°	0.39
3	C1-C2-C3-C4 -119°; C2-C3-C4-O5 -62°; C3-C4-O5-H16 170°; C3-C4-C6-C7 179°; C4-C6-C7-C8 78°	0.98
4	C1-C2-C3-C4 -119°; C2-C3-C4-O5 -171°; C3-C4-O5-H16 60°; C3-C4-C6-C7 -173°; C4-C6-C7-C8 85°	1.23
5	C1-C2-C3-C4 -16°; C2-C3-C4-O5 -63°; C3-C4-O5-H16 47°; C3-C4-C6-C7 -69°; C4-C6-C7-C8 -150°	1.39

C=C(C)C(=N)CSC:

conformer	shape	relative energy (kcal/mol)
1	C1-C2-C4-N5 -175°; C2-C4-C6-S7 170°; C4-C6-S7-C8 -74°	0.00
2	C1-C2-C4-N5 179°; C2-C4-C6-S7 78°; C4-C6-S7-C8 63°	1.21
3	C1-C2-C4-N5 -38°; C2-C4-C6-S7 -61°; C4-C6-S7-C8 -61°	1.92
4	C1-C2-C4-N5 -41°; C2-C4-C6-S7 87°; C4-C6-S7-C8 72°	2.60
5	C1-C2-C4-N5 -176°; C2-C4-C6-S7 -80°; C4-C6-S7-C8 -178°	2.82

COc1cc(S(N)(=O)=O)cc(B(O)O)n1:

conformer	shape	relative energy (kcal/mol)
1	C1-O2-C3-C4 180°; C4-C5-S6-N7 106°; C5-S6-N7-H20 120°; C10-C11-B12-O13 1°; C11-B12-O13-H23 -180°; hydrogen bond O14-H···N15 2.25 Å	0.00
2	C1-O2-C3-C4 -179°; C4-C5-S6-N7 -101°; C5-S6-N7-H20 -67°; C10-C11-B12-O13 -2°; C11-B12-O13-H23 180°; hydrogen bond O14-H···N15 2.26 Å	0.05
3	C1-O2-C3-C4 180°; C4-C5-S6-N7 97°; C5-S6-N7-H20 119°; C10-C11-B12-O13 177°; C11-B12-O13-H23 1°; hydrogen bond O13-H···N15 2.20 Å	3.10